Vibrations of Sc1ccnc(Br)n1, C4H3BrN2S (calculated, isolated molecules, harmonic)

Harmonic vibrations (cm^-1): 144, 165, 167, 290, 326, 350, 430, 435, 608, 690, 777, 813, 840, 919, 992, 1004, 1112, 1194, 1209, 1221, 1358, 1445, 1573, 1598, 2715, 3190, 3221
Zero-point energy: 41.2 kcal/mol
Entropy at 298.15 K (vibrations below 60 cm^-1 counted as 60): 365.0 J/(mol K)
Rotational constants (GHz): 2.617, 0.626, 0.505